Computed electron affinities of radicals (isolated molecules, 298.15 K, machine-learned potential, ±0.02 eV):

radical: anion; electron affinity (eV)
[CH2]C(=O)Oc1cccc(CC#CC)c1: [CH2-]C(=O)Oc1cccc(CC#CC)c1; 2.228
CP(C)N[C](C(=O)O)C(F)F: CP(C)N[C-](C(=O)O)C(F)F; 2.185
[NH]c1ccc(Cc2ccccc2)cn1: [NH-]c1ccc(Cc2ccccc2)cn1; 2.058
CC(C)(C)N1CCC([S])CC1: CC(C)(C)N1CCC([S-])CC1; 2.114
COC[N]c1cccc(C(=O)OC)c1: COC[N-]c1cccc(C(=O)OC)c1; 2.120
[CH2]S(=O)(=O)c1cccc(C#CC)c1: [CH2-]S(=O)(=O)c1cccc(C#CC)c1; 2.419